**Tautomeric equilibria (computed, gas phase, 298.15 K, ±0.018 to 0.04 eV)**

tautomer A: tautomer B, ΔH (A to B) (eV), ΔG (A to B) (eV)
C=Cn1nnc(NO)n1: C=CN1NN=C(N=O)N1, 2.381, 2.393
C=Cn1nnc(NO)n1: C=Cn1nnc(=NO)[nH]1, 0.940, 0.950
C=Cn1nnc(NO)n1: C=CN1N=C(N=O)NN1, 2.277, 2.282
C=Cn1nnc2c1C(S(C)(=O)=O)C(C(N)=O)(C(=O)OB(O)O)SC2: C=Cn1nnc2c1C(S(C)(=O)=O)C(C(=N)O)(C(=O)OB(O)O)SC2, 0.488, 0.505